Bond dissociation enthalpies, calculated (gas phase, 298.15 K, some bonds left out, from a machine-learned potential, ±0.02 eV):

OCCC1OC1B(O)O

bond: radicals formed, bond dissociation enthalpy (eV)
B-O: O[B]C1OC1CCO + [OH] (hydroxyl radical), 6.538
O-H: [O]B(O)C1OC1CCO + [H] (hydrogen atom), 5.037
C-B: OCCC1[CH]O1 + O[B]O, 4.714
O-H: [O]CCC1OC1B(O)O + [H] (hydrogen atom), 4.565
C-H: OCC[C]1OC1B(O)O + [H] (hydrogen atom), 4.417
C-H: OC[CH]C1OC1B(O)O + [H] (hydrogen atom), 4.251
C-C: [CH2]CO + OB(O)C1[CH]O1, 4.183
C-H: OCCC1O[C]1B(O)O + [H] (hydrogen atom), 4.124
C-H: O[CH]CC1OC1B(O)O + [H] (hydrogen atom), 4.088
C-O: [OH] (hydroxyl radical) + [CH2]CC1OC1B(O)O, 4.084
C-C: [CH2]O + [CH2]C1OC1B(O)O, 3.657

NC=CC=CC1CCC1

C-C: [CH]=CN + [CH]=CC1CCC1, 5.124
C-H: NC=CC=[C]C1CCC1 + [H] (hydrogen atom), 4.734
C-H: N[C]=CC=CC1CCC1 + [H] (hydrogen atom), 4.651
C-H: NC=[C]C=CC1CCC1 + [H] (hydrogen atom), 4.542
C-N: [NH2] (amino radical) + [CH]=CC=CC1CCC1, 4.490
C-C: [CH]=CC=CN + [CH]1CCC1, 4.459
C-H: NC=CC=CC1[CH]CC1 + [H] (hydrogen atom), 4.361
C-H: NC=CC=CC1C[CH]C1 + [H] (hydrogen atom), 4.350
C-H: NC=C[C]=CC1CCC1 + [H] (hydrogen atom), 4.301
N-H: [NH]C=CC=CC1CCC1 + [H] (hydrogen atom), 3.490
C-H: NC=CC=C[C]1CCC1 + [H] (hydrogen atom), 3.409

CC(C)c1cnc(N)s1

C-H: CC(C)c1[c]nc(N)s1 + [H] (hydrogen atom), 4.952
C-C: C[CH]C (isopropyl radical) + Nc1nc[c]s1, 4.660
C-N: CC(C)c1cn[c]s1 + [NH2] (amino radical), 4.547
C-H: [CH2]C(C)c1cnc(N)s1 + [H] (hydrogen atom), 4.419
N-H: CC(C)c1cnc([NH])s1 + [H] (hydrogen atom), 3.739
C-H: C[C](C)c1cnc(N)s1 + [H] (hydrogen atom), 3.601
C-C: [CH3] (methyl radical) + C[CH]c1cnc(N)s1, 3.202

C=CC(CCl)OC#N

C-H: [CH]=CC(CCl)OC#N + [H] (hydrogen atom), 4.856
C-O: C=CC([O])CCl + [C]#N, 4.780
C-H: C=[C]C(CCl)OC#N + [H] (hydrogen atom), 4.776
C-C: [CH]=C (vinyl radical) + N#CO[CH]CCl, 4.359
C-H: C=CC([CH]Cl)OC#N + [H] (hydrogen atom), 4.229
C-H: C=C[C](CCl)OC#N + [H] (hydrogen atom), 3.696
C-Cl: [CH2]C(C=C)OC#N + [Cl] (chlorine atom), 3.618
C-C: C=C[CH]OC#N + [CH2]Cl, 3.218
C-O: C=C[CH]CCl + N#C[O], 2.255

O=[N+]([O-])c1coc(F)n1

C-F: O=[N+]([O-])c1co[c]n1 + [F] (fluorine atom), 5.702
C-H: O=[N+]([O-])c1[c]oc(F)n1 + [H] (hydrogen atom), 5.416
C-N: O=[N+][O-] + Fc1n[c]co1, 3.168

CNc1onnc1OC

C-O: CNc1[c]nno1 + C[O] (methoxy radical), 4.574
C-H: [CH2]Oc1nnoc1NC + [H] (hydrogen atom), 4.265
C-H: [CH2]Nc1onnc1OC + [H] (hydrogen atom), 4.013
N-H: C[N]c1onnc1OC + [H] (hydrogen atom), 3.444
C-N: [CH3] (methyl radical) + COc1nnoc1[NH], 2.723

O=C1CC(S)CN1F

C-H: O=C1[CH]C(S)CN1F + [H] (hydrogen atom), 4.105
C-H: O=C1CC(S)[CH]N1F + [H] (hydrogen atom), 4.093
C-H: O=C1C[C](S)CN1F + [H] (hydrogen atom), 4.046
S-H: O=C1CC([S])CN1F + [H] (hydrogen atom), 3.809
C-S: O=C1C[CH]CN1F + [SH] (sulfanyl radical), 3.151
F-N: O=C1CC(S)C[N]1 + [F] (fluorine atom), 3.040

C#CC(C)O[N+](=O)[O-]

C-H: [C]#CC(C)O[N+](=O)[O-] + [H] (hydrogen atom), 5.803
C-H: C#CC([CH2])O[N+](=O)[O-] + [H] (hydrogen atom), 4.515
C-C: C#C[CH]O[N+](=O)[O-] + [CH3] (methyl radical), 3.507
C-O: C#C[CH]C + [O][N+](=O)[O-], 3.006
N-O: C#CC(C)[O] + O=[N+][O-], 1.820